# Isomers (computed, isolated molecules, 298.15 K, machine-learned potential, ±1.3 kJ/mol)

## C16H18

| isomer | relative enthalpy (kJ/mol) |
| --- | --- |
| Cc1ccc(/C=C/C=C\C=C\C2CC2)cc1 | 6 |
| Cc1ccc(/C=C/C=C/C=C\C2CC2)cc1 | 6 |
| Cc1ccc(/C=C/C=C\C=C/C2CC2)cc1 | 5 |
| Cc1ccc(/C=C/C=C/C=C/C2CC2)cc1 | 0 |

## C5H6N4OS

| isomer | relative enthalpy (kJ/mol) |
| --- | --- |
| CS[C@@H](C#N)Oc1nc[nH]n1 | 42 |
| N#CC[C@@](N)(O)c1nncs1 | 0 |

## C18H23N3O

| isomer | relative enthalpy (kJ/mol) |
| --- | --- |
| NCc1cccc2nc(OC[C@@H]3CC[C@@H]4CC[C@H]4C3)cnc12 | 29 |
| NCc1cccc2nc(OC[C@@H]3CC[C@H]4CC[C@@H]4C3)cnc12 | 21 |
| NCc1cccc2nc(OC[C@@H]3CC[C@@H]4CC[C@@H]4C3)cnc12 | 1 |
| NCc1cccc2nc(OC[C@@H]3CC[C@H]4CC[C@H]4C3)cnc12 | 0 |